Computed bond dissociation enthalpies of COCNC(=O)c1cccc(O)c1 (gas phase, 298.15 K, from a machine-learned potential, ±2 kJ/mol):

{"bond": "C-O", "radicals_formed": "C[O] + [CH2]NC(=O)c1cccc(O)c1", "bond_dissociation_enthalpy_kj_per_mol": 344}
{"bond": "C-O", "radicals_formed": "[CH3] + [O]CNC(=O)c1cccc(O)c1", "bond_dissociation_enthalpy_kj_per_mol": 354}
{"bond": "O-H", "radicals_formed": "COCNC(=O)c1cccc([O])c1 + [H]", "bond_dissociation_enthalpy_kj_per_mol": 371}
{"bond": "C-H", "radicals_formed": "CO[CH]NC(=O)c1cccc(O)c1 + [H]", "bond_dissociation_enthalpy_kj_per_mol": 394}
{"bond": "C-N", "radicals_formed": "[CH2]OC + [NH]C(=O)c1cccc(O)c1", "bond_dissociation_enthalpy_kj_per_mol": 397}
{"bond": "C-H", "radicals_formed": "[CH2]OCNC(=O)c1cccc(O)c1 + [H]", "bond_dissociation_enthalpy_kj_per_mol": 405}
{"bond": "C-N", "radicals_formed": "COC[NH] + O=[C]c1cccc(O)c1", "bond_dissociation_enthalpy_kj_per_mol": 406}
{"bond": "C-C", "radicals_formed": "COCN[C]=O + Oc1c[c]ccc1", "bond_dissociation_enthalpy_kj_per_mol": 424}
{"bond": "N-H", "radicals_formed": "COC[N]C(=O)c1cccc(O)c1 + [H]", "bond_dissociation_enthalpy_kj_per_mol": 450}
{"bond": "C-H", "radicals_formed": "COCNC(=O)c1[c]ccc(O)c1 + [H]", "bond_dissociation_enthalpy_kj_per_mol": 468}
{"bond": "C-O", "radicals_formed": "COCNC(=O)c1c[c]ccc1 + [OH]", "bond_dissociation_enthalpy_kj_per_mol": 469}
{"bond": "C-H", "radicals_formed": "COCNC(=O)c1c[c]cc(O)c1 + [H]", "bond_dissociation_enthalpy_kj_per_mol": 473}
{"bond": "C-H", "radicals_formed": "COCNC(=O)c1[c]c(O)ccc1 + [H]", "bond_dissociation_enthalpy_kj_per_mol": 475}
{"bond": "C-H", "radicals_formed": "COCNC(=O)c1cc[c]c(O)c1 + [H]", "bond_dissociation_enthalpy_kj_per_mol": 478}